Computed reaction thermochemistry (gas phase, 298.15 K, machine-learned potential, ±0.8 kcal/mol)

reaction: heat of reaction (kcal/mol) | ΔG (kcal/mol) | log10 K
- CC1CCCC(Cc2ccccc2)C1 + formamide, NC=O → NC(=O)C1CCCC(Cc2ccccc2)C1 + methane, C: -8.0 | -5.9 | 4.3
- NC(=O)C1CCCC(Cc2ccccc2)C1Cl + hydrogen chloride, Cl → NC(=O)C1CCCC(Cc2ccccc2)C1 + chlorine, ClCl: 32.0 | 30.5 | -22.3
- NC(=O)C1CCCC(Cc2cccc([N+](=O)[O-])c2)C1 + water, O → NC(=O)C1CCCC(Cc2ccccc2)C1 + nitric acid, O[N+](=O)[O-]: 31.0 | 29.4 | -21.5
- NC(=O)C1CCCC(Cc2cccc(Cl)c2)C1 + hydrogen chloride, Cl → NC(=O)C1CCCC(Cc2ccccc2)C1 + chlorine, ClCl: 29.9 | 29.1 | -21.3
- COS(=O)(=O)c1ccc([N+](=O)[O-])cc1 + water, O → COS(=O)(=O)c1ccccc1 + nitric acid, O[N+](=O)[O-]: 27.1 | 26.2 | -19.2
- COS(=O)(=O)c1ccccc1[N+](=O)[O-] + water, O → COS(=O)(=O)c1ccccc1 + nitric acid, O[N+](=O)[O-]: 20.8 | 19.3 | -14.1
- O=S(=O)(OCCl)c1ccccc1 + hydrogen chloride, Cl → COS(=O)(=O)c1ccccc1 + chlorine, ClCl: 28.0 | 27.0 | -19.8
- COS(=O)(=O)c1ccc(Cl)cc1 + hydrogen chloride, Cl → COS(=O)(=O)c1ccccc1 + chlorine, ClCl: 27.8 | 27.8 | -20.4
- CSN1CCC(Cc2ccccc2Cl)CC1 + hydrogen chloride, Cl → CSN1CCC(Cc2ccccc2)CC1 + chlorine, ClCl: 29.0 | 28.4 | -20.8
- CSN1CCC(Cc2ccc(Cl)cc2)CC1 + hydrogen chloride, Cl → CSN1CCC(Cc2ccccc2)CC1 + chlorine, ClCl: 28.3 | 27.9 | -20.4
- CSN1CCC(Cc2ccccc2[N+](=O)[O-])CC1 + water, O → CSN1CCC(Cc2ccccc2)CC1 + nitric acid, O[N+](=O)[O-]: 27.2 | 25.7 | -18.8
- CSN1CCC(Cc2ccccc2)C(Cl)C1 + hydrogen chloride, Cl → CSN1CCC(Cc2ccccc2)CC1 + chlorine, ClCl: 30.9 | 29.9 | -21.9
- methanol, CO + CS(=O)(=O)CSC(=O)CC(=O)O → COC(=O)CC(=O)SCS(C)(=O)=O + water, O: -5.6 | -4.2 | 3.1
- COC(=O)C(Cl)C(=O)SCS(C)(=O)=O + hydrogen chloride, Cl → COC(=O)CC(=O)SCS(C)(=O)=O + chlorine, ClCl: 21.2 | 20.0 | -14.7
- CCC(=O)SCS(C)(=O)=O + methyl formate, COC=O → COC(=O)CC(=O)SCS(C)(=O)=O + methane, C: -7.3 | -4.6 | 3.4
- COC(=O)CC(=O)SCS(=O)(=O)CCl + hydrogen chloride, Cl → COC(=O)CC(=O)SCS(C)(=O)=O + chlorine, ClCl: 19.9 | 19.1 | -14.0